Calculated reaction energies (gas phase, 298.15 K, ±0.6 kcal/mol)

reaction: type, ΔH (kcal/mol)
C=Cc1cc(C(C)(C)C)n[nH]1 + hydrogen bromide (Br) -> CC(C)(C)c1cc(CCBr)[nH]n1: addition of hydrogen bromide to the C=C bond, -14.8
C=Cc1cc(C(C)(C)C)n[nH]1 + methane (C) -> ethylene (C=C) + Cc1cc(C(C)(C)C)n[nH]1: exchange of groups with methane, 6.9
C=Cc1cc(C(C)(C)C)n[nH]1 + hydrogen chloride (Cl) -> CC(C)(C)c1cc(CCCl)[nH]n1: addition of hydrogen chloride to the C=C bond, -12.8
C=Cc1cc(C(F)(F)F)[nH]n1 + 1,3-butadiene (C=CC=C) -> FC(F)(F)c1cc(C2CC=CCC2)n[nH]1: Diels-Alder reaction with 1,3-butadiene, -37.7
C=Cc1cc(C(F)(F)F)[nH]n1 + methane (C) -> C=Cc1cc(C)[nH]n1 + fluoroform (FC(F)F): exchange of groups with methane, 1.2
C=Cc1cc(C(F)(F)F)[nH]n1 + hydrogen bromide (Br) -> FC(F)(F)c1cc(CCBr)n[nH]1: addition of hydrogen bromide to the C=C bond, -14.8
C=Cc1cc(CN)[nH]n1 + methane (C) -> ethylene (C=C) + Cc1cc(CN)[nH]n1: exchange of groups with methane, 7.2
C=Cc1cc(CN)[nH]n1 + chlorine (ClCl) -> C=Cc1cc(C(N)Cl)[nH]n1 + hydrogen chloride (Cl): chlorination of a saturated carbon, -33.3
C=Cc1cc(CN)[nH]n1 + hydrogen chloride (Cl) -> CC(Cl)c1cc(CN)[nH]n1: addition of hydrogen chloride to the C=C bond, -14.0
C=Cc1cc(CN)[nH]n1 + 1,3-butadiene (C=CC=C) -> NCc1cc(C2CC=CCC2)n[nH]1: Diels-Alder reaction with 1,3-butadiene, -37.1
C=Cc1cc(F)n[nH]1 + methane (C) -> ethylene (C=C) + Cc1cc(F)n[nH]1: exchange of groups with methane, 6.4
C=Cc1cc(F)n[nH]1 + water (O) -> CC(O)c1cc(F)n[nH]1: addition of water to the C=C bond, -9.9
C=Cc1cc(F)n[nH]1 + hydrogen chloride (Cl) -> CC(Cl)c1cc(F)n[nH]1: addition of hydrogen chloride to the C=C bond, -13.6
C=Cc1cc(F)n[nH]1 + hydrogen chloride (Cl) -> Fc1cc(CCCl)[nH]n1: addition of hydrogen chloride to the C=C bond, -13.0
C=Cc1cc(N(C)C)n[nH]1 + bromine (BrBr) -> CN(C)c1cc(C(Br)CBr)[nH]n1: addition of bromine to the C=C bond, -25.0
C=Cc1cc(N(C)C)n[nH]1 + 1,3-butadiene (C=CC=C) -> CN(C)c1cc(C2CC=CCC2)[nH]n1: Diels-Alder reaction with 1,3-butadiene, -38.0
C=Cc1cc(N(C)C)n[nH]1 + hydrogen bromide (Br) -> CC(Br)c1cc(N(C)C)n[nH]1: addition of hydrogen bromide to the C=C bond, -15.9
C=Cc1cc(N(C)C)n[nH]1 + hydrogen ([H][H]) -> CCc1cc(N(C)C)n[nH]1: hydrogenation of the C=C bond, -27.9
C=Cc1cc(S(C)(=O)=O)n[nH]1 + methane (C) -> ethylene (C=C) + Cc1cc(S(C)(=O)=O)n[nH]1: exchange of groups with methane, 6.1
C=Cc1cc(S(C)(=O)=O)n[nH]1 + chlorine (ClCl) -> C=Cc1cc(S(=O)(=O)CCl)n[nH]1 + hydrogen chloride (Cl): chlorination of a saturated carbon, -23.2
C=Cc1cc(S(C)(=O)=O)n[nH]1 + hydrogen bromide (Br) -> CC(Br)c1cc(S(C)(=O)=O)n[nH]1: addition of hydrogen bromide to the C=C bond, -15.6
C=Cc1cc(S(C)(=O)=O)n[nH]1 + water (O) -> CS(=O)(=O)c1cc(CCO)[nH]n1: addition of water to the C=C bond, -9.9
C=Cc1cc(S(C)=O)n[nH]1 + hydrogen ([H][H]) -> CCc1cc(S(C)=O)n[nH]1: hydrogenation of the C=C bond, -28.4
C=Cc1cc(S(C)=O)n[nH]1 + water (O) -> CS(=O)c1cc(CCO)[nH]n1: addition of water to the C=C bond, -9.3
C=Cc1cc(S(C)=O)n[nH]1 + hydrogen chloride (Cl) -> CS(=O)c1cc(CCCl)[nH]n1: addition of hydrogen chloride to the C=C bond, -13.3
C=Cc1cc(S(C)=O)n[nH]1 + methane (C) -> ethylene (C=C) + Cc1cc(S(C)=O)n[nH]1: exchange of groups with methane, 6.4
C=Cc1cc(S)[nH]n1 + water (O) -> CC(O)c1cc(S)[nH]n1: addition of water to the C=C bond, -9.6
C=Cc1cc(S)[nH]n1 + hydrogen bromide (Br) -> CC(Br)c1cc(S)[nH]n1: addition of hydrogen bromide to the C=C bond, -16.0
C=Cc1cc(S)[nH]n1 + bromine (BrBr) -> Sc1cc(C(Br)CBr)n[nH]1: addition of bromine to the C=C bond, -25.8
C=Cc1cc(S)[nH]n1 + hydrogen ([H][H]) -> CCc1cc(S)[nH]n1: hydrogenation of the C=C bond, -28.0
C=Cc1cc([N+](=O)[O-])[nH]n1 + water (O) -> O=[N+]([O-])c1cc(CCO)n[nH]1: addition of water to the C=C bond, -8.1
C=Cc1cc([N+](=O)[O-])[nH]n1 + 1,3-butadiene (C=CC=C) -> O=[N+]([O-])c1cc(C2CC=CCC2)n[nH]1: Diels-Alder reaction with 1,3-butadiene, -38.0
C=Cc1cc([N+](=O)[O-])[nH]n1 + 3 hydrogen ([H][H]) -> C=Cc1cc(N)[nH]n1 + 2 water (O): reduction of the nitro group with hydrogen, -111.5
C=Cc1cc([N+](=O)[O-])[nH]n1 + hydrogen ([H][H]) -> CCc1cc([N+](=O)[O-])[nH]n1: hydrogenation of the C=C bond, -28.4
C=Cc1cc([SiH3])[nH]n1 + bromine (BrBr) -> [SiH3]c1cc(C(Br)CBr)n[nH]1: addition of bromine to the C=C bond, -26.0
C=Cc1cc([SiH3])[nH]n1 + nitric acid (O[N+](=O)[O-]) -> C=Cc1n[nH]c([SiH3])c1[N+](=O)[O-] + water (O): nitration of the aromatic ring with nitric acid, -29.8
C=Cc1cc([SiH3])[nH]n1 + chlorine (ClCl) -> C=Cc1n[nH]c([SiH3])c1Cl + hydrogen chloride (Cl): chlorination of the aromatic ring, -26.8
C=Cc1cc([SiH3])[nH]n1 + hydrogen chloride (Cl) -> CC(Cl)c1cc([SiH3])[nH]n1: addition of hydrogen chloride to the C=C bond, -13.8
CC#Cc1cc(-c2ccc(F)cc2)n[nH]1 + chlorine (ClCl) -> Fc1ccc(-c2cc(C#CCCl)[nH]n2)cc1 + hydrogen chloride (Cl): chlorination of a saturated carbon, -23.3
CC#Cc1cc(-c2ccc(F)cc2)n[nH]1 + nitric acid (O[N+](=O)[O-]) -> CC#Cc1cc(-c2ccc(F)c([N+](=O)[O-])c2)n[nH]1 + water (O): nitration of the aromatic ring with nitric acid, -23.8
CC#Cc1cc(-c2ccc(F)cc2)n[nH]1 + chlorine (ClCl) -> CC#Cc1cc(-c2ccc(F)cc2Cl)n[nH]1 + hydrogen chloride (Cl): chlorination of the aromatic ring, -26.8
CC#Cc1cc(-c2ccc(F)cc2)n[nH]1 + nitric acid (O[N+](=O)[O-]) -> CC#Cc1[nH]nc(-c2ccc(F)cc2)c1[N+](=O)[O-] + water (O): nitration of the aromatic ring with nitric acid, -23.4